Calculated reaction thermochemistry (isolated molecules, 298.15 K, ±0.4 to 0.9 kcal/mol):

reaction	type	reaction enthalpy (kcal/mol)
C[Si](C)(C)c1cc(Cl)ncc1[N+](=O)[O-] + Cl (hydrogen chloride) = C[Si](C)(C)c1ccncc1[N+](=O)[O-] + ClCl (chlorine)	reverse of the chlorination of the aromatic ring	30.3
C[Si](C)(C)c1ccncc1N + 2 O (water) = C[Si](C)(C)c1ccncc1[N+](=O)[O-] + 3 [H][H] (hydrogen)	reverse of the reduction of the nitro group with hydrogen	110.7
C[Si](C)(CCl)c1ccncc1[N+](=O)[O-] + Cl (hydrogen chloride) = C[Si](C)(C)c1ccncc1[N+](=O)[O-] + ClCl (chlorine)	reverse of the chlorination of a saturated carbon	25.5
C[Si](C)(C)c1cc([N+](=O)[O-])ncc1[N+](=O)[O-] + O (water) = C[Si](C)(C)c1ccncc1[N+](=O)[O-] + O[N+](=O)[O-] (nitric acid)	reverse of the nitration of the aromatic ring with nitric acid	26.6
C[Si](C)(C)c1c(Cl)cncc1[N+](=O)[O-] + Cl (hydrogen chloride) = C[Si](C)(C)c1ccncc1[N+](=O)[O-] + ClCl (chlorine)	reverse of the chlorination of the aromatic ring	24.2
C[Si](C)(C)c1c([N+](=O)[O-])cncc1[N+](=O)[O-] + O (water) = C[Si](C)(C)c1ccncc1[N+](=O)[O-] + O[N+](=O)[O-] (nitric acid)	reverse of the nitration of the aromatic ring with nitric acid	22.8
OCCC=NO = C=CC=NO + O (water)	reverse of the addition of water to the C=C bond	7.0
CC(O)C=NO = C=CC=NO + O (water)	reverse of the addition of water to the C=C bond	8.6
C=CC (propene) + C=NO = C=CC=NO + C (methane)	reverse of the exchange of groups with methane	-9.5
ON=CCCCl = C=CC=NO + Cl (hydrogen chloride)	reverse of the addition of hydrogen chloride to the C=C bond	11.2
C=CCNO = C=CC=NO + [H][H] (hydrogen)	reverse of the hydrogenation of the C=N bond	10.0
ON=CC1CC=CCC1 = C=CC=NO + C=CC=C (1,3-butadiene)	reverse of the Diels-Alder reaction with 1,3-butadiene	36.4
ON=CC(Br)CBr = C=CC=NO + BrBr (bromine)	reverse of the addition of bromine to the C=C bond	23.9
CCC=NO = C=CC=NO + [H][H] (hydrogen)	reverse of the hydrogenation of the C=C bond	27.2
CPC(N)=O + Cc1ccc(C)cc1 = Cc1ccc(CPC(N)=O)cc1 + C (methane)	reverse of the exchange of groups with methane	-3.8
Cc1ccc(CPC(N)=O)c(Cl)c1 + Cl (hydrogen chloride) = Cc1ccc(CPC(N)=O)cc1 + ClCl (chlorine)	reverse of the chlorination of the aromatic ring	30.8
Cc1ccc(CPC(N)=O)c([N+](=O)[O-])c1 + O (water) = Cc1ccc(CPC(N)=O)cc1 + O[N+](=O)[O-] (nitric acid)	reverse of the nitration of the aromatic ring with nitric acid	29.3
Cc1ccc(CPC(=O)O)cc1 + N (ammonia) = Cc1ccc(CPC(N)=O)cc1 + O (water)	reverse of the hydrolysis of the C(=O)-N bond	-1.8
NC(=O)PCc1ccc(CCl)cc1 + Cl (hydrogen chloride) = Cc1ccc(CPC(N)=O)cc1 + ClCl (chlorine)	reverse of the chlorination of a saturated carbon	27.7
Cc1ccc(CPC(N)=O)cc1[N+](=O)[O-] + O (water) = Cc1ccc(CPC(N)=O)cc1 + O[N+](=O)[O-] (nitric acid)	reverse of the nitration of the aromatic ring with nitric acid	29.4
Cc1ccc(C(Cl)PC(N)=O)cc1 + Cl (hydrogen chloride) = Cc1ccc(CPC(N)=O)cc1 + ClCl (chlorine)	reverse of the chlorination of a saturated carbon	26.1
Cc1ccc(CPC(N)=O)cc1Cl + Cl (hydrogen chloride) = Cc1ccc(CPC(N)=O)cc1 + ClCl (chlorine)	reverse of the chlorination of the aromatic ring	30.5